# Computed deprotonation enthalpies (isolated molecules, 298.15 K, ±2 kJ/mol)

## O=[N+]([O-])CCC(Cl)C1CC1

ion formed,atom,deprotonation enthalpy (kJ/mol)
O=[N+]([O-])[CH-]CC(Cl)C1CC1,C,1454.9

## NS(=O)(=O)c1cscn1

ion formed,atom,deprotonation enthalpy (kJ/mol)
[NH-]S(=O)(=O)c1cscn1,N,1424.5

## OCCC1=NOCC1

ion formed,atom,deprotonation enthalpy (kJ/mol)
[O-]CCC1=NOCC1,O,1531.1

## C#CCc1ccccc1

ion formed,atom,deprotonation enthalpy (kJ/mol)
[C-]#CCc1ccccc1,C,1583.0

## CC(CC(=O)O)[N+](=O)[O-]

ion formed,atom,deprotonation enthalpy (kJ/mol)
CC(CC(=O)[O-])[N+](=O)[O-],O,1391.7
C[C-](CC(=O)O)[N+](=O)[O-],C,1396.0
CC([CH-]C(=O)O)[N+](=O)[O-],C,1471.7

## C=Cc1ccc2c(OC(C)=O)c[nH]c2c1

ion formed,atom,deprotonation enthalpy (kJ/mol)
C=Cc1ccc2c(OC(C)=O)c[n-]c2c1,N,1421.8
C=Cc1ccc2c(OC([CH2-])=O)c[nH]c2c1,C,1518.0

## C#CCc1ccc(N)cc1

ion formed,atom,deprotonation enthalpy (kJ/mol)
C#CCc1ccc([NH-])cc1,N,1527.1
[C-]#CCc1ccc(N)cc1,C,1589.8

## CC(=O)NCOC(=O)c1cccc(CO)c1

ion formed,atom,deprotonation enthalpy (kJ/mol)
CC(=O)[N-]COC(=O)c1cccc(CO)c1,N,1467.7
CC(=O)NCOC(=O)c1cccc(C[O-])c1,O,1518.1
[CH2-]C(=O)NCOC(=O)c1cccc(CO)c1,C,1536.0

## CC(=O)Nc1cc(C#N)ccn1

ion formed,atom,deprotonation enthalpy (kJ/mol)
CC(=O)[N-]c1cc(C#N)ccn1,N,1424.6
[CH2-]C(=O)Nc1cc(C#N)ccn1,C,1489.7

## CN=CC(N)=O

ion formed,atom,deprotonation enthalpy (kJ/mol)
CN=CC([NH-])=O,N,1515.4